Molecules relaxed and distorted, calculated positions (bohr). Atoms in the order of the SMILES, hydrogens last

## C=CC/C=C/[C@H]1C[C@H]1C(F)F

0.0458 hartree higher:
atom	x (bohr)	y (bohr)	z (bohr)
C1	1.241	2.033	7.672
C2	-0.445	1.620	5.851
C3	-0.303	-0.523	3.997
C4	-0.351	0.198	1.416
C5	-1.690	0.015	-0.502
C6	-1.458	0.956	-3.132
C7	1.057	1.554	-4.288
C8	-0.406	-0.701	-5.210
C9	0.564	-3.252	-4.568
F10	2.303	-4.015	-6.308
F11	-1.344	-4.982	-4.644
H12	2.842	0.790	7.933
H13	1.060	3.615	8.950
H14	-2.029	2.902	5.627
H15	1.300	-1.725	4.494
H16	-2.008	-1.678	4.122
H17	1.653	1.548	0.952
H18	-3.374	-1.083	-0.084
H19	-3.017	2.127	-3.749
H20	2.722	1.171	-3.172
H21	1.208	3.161	-5.529
H22	-1.297	-0.600	-7.044
H23	1.435	-3.353	-2.707

Relaxed:
atom	x (bohr)	y (bohr)	z (bohr)
C1	1.241	2.033	7.672
C2	-0.445	1.620	5.851
C3	-0.303	-0.523	3.997
C4	-0.017	0.423	1.338
C5	-1.690	0.015	-0.502
C6	-1.458	0.956	-3.132
C7	1.057	1.554	-4.288
C8	-0.406	-0.701	-5.210
C9	0.564	-3.252	-4.568
F10	2.303	-4.015	-6.308
F11	-1.344	-4.982	-4.644
H12	2.842	0.790	7.933
H13	1.060	3.615	8.950
H14	-2.029	2.902	5.627
H15	1.300	-1.725	4.494
H16	-2.008	-1.678	4.122
H17	1.653	1.548	0.952
H18	-3.374	-1.083	-0.084
H19	-3.017	2.127	-3.749
H20	2.722	1.171	-3.172
H21	1.208	3.161	-5.529
H22	-1.297	-0.600	-7.044
H23	1.435	-3.353	-2.707

## COC/C=C(/O)Cc1ccc(C)cc1

0.0384 hartree higher:
atom	x (bohr)	y (bohr)	z (bohr)
C1	4.342	6.481	1.011
O2	3.386	4.552	-0.556
C3	1.752	5.564	-2.441
C4	0.898	3.510	-4.170
C5	-0.907	1.853	-3.562
O6	-1.590	0.050	-5.280
C7	-2.428	1.444	-1.336
C8	-1.878	-0.769	0.185
C9	-3.774	-2.584	0.292
C10	-3.325	-4.936	1.392
C11	-0.974	-5.519	2.414
C12	-0.493	-8.026	3.654
C13	0.925	-3.688	2.294
C14	0.492	-1.351	1.191
H15	5.543	5.592	2.419
H16	5.458	7.840	-0.076
H17	2.813	7.499	1.964
H18	2.769	7.010	-3.514
H19	0.157	6.505	-1.514
H20	1.830	3.292	-5.976
H21	-2.363	-1.332	-4.388
H22	-1.649	3.270	0.127
H23	-4.314	2.017	-1.445
H24	-5.628	-2.158	-0.469
H25	-4.824	-6.328	1.452
H26	-0.725	-7.890	5.698
H27	-1.801	-9.457	2.968
H28	1.425	-8.675	3.289
H29	2.772	-4.111	3.064
H30	1.988	0.043	1.072

Relaxed:
atom	x (bohr)	y (bohr)	z (bohr)
C1	4.342	6.481	1.011
O2	3.386	4.552	-0.556
C3	1.752	5.564	-2.441
C4	0.898	3.510	-4.170
C5	-0.907	1.853	-3.562
O6	-1.590	0.050	-5.280
C7	-2.298	1.749	-1.092
C8	-1.878	-0.769	0.185
C9	-3.774	-2.584	0.292
C10	-3.325	-4.936	1.392
C11	-0.974	-5.519	2.414
C12	-0.493	-8.026	3.654
C13	0.925	-3.688	2.294
C14	0.492	-1.351	1.191
H15	5.543	5.592	2.419
H16	5.458	7.840	-0.076
H17	2.813	7.499	1.964
H18	2.769	7.010	-3.514
H19	0.157	6.505	-1.514
H20	1.830	3.292	-5.976
H21	-2.363	-1.332	-4.388
H22	-1.649	3.270	0.127
H23	-4.314	2.017	-1.445
H24	-5.628	-2.158	-0.469
H25	-4.824	-6.328	1.452
H26	-0.725	-7.890	5.698
H27	-1.801	-9.457	2.968
H28	1.425	-8.675	3.289
H29	2.772	-4.111	3.064
H30	1.988	0.043	1.072

## FC(F)C[SiH2][C@H]1CO1

0.0275 hartree higher:
atom	x (bohr)	y (bohr)	z (bohr)
F1	0.714	1.384	5.669
C2	1.891	-0.174	4.068
F3	0.764	-2.375	3.700
C4	2.309	1.078	1.397
Si5	-0.705	1.788	-0.460
C6	-1.769	-1.222	-1.706
C7	-2.550	-1.552	-4.357
O8	-0.145	-2.419	-3.599
H9	3.832	-0.609	4.700
H10	3.441	-0.014	0.218
H11	3.265	3.047	1.785
H12	-2.586	2.976	1.181
H13	-0.023	3.342	-2.655
H14	-2.629	-2.658	-0.341
H15	-2.370	0.065	-5.448
H16	-3.720	-2.987	-4.895

Relaxed:
atom	x (bohr)	y (bohr)	z (bohr)
F1	0.760	1.419	5.583
C2	2.063	-0.098	3.960
F3	0.670	-2.253	3.691
C4	2.385	1.187	1.452
Si5	-0.643	1.761	-0.325
C6	-1.865	-1.281	-1.611
C7	-2.502	-1.530	-4.305
O8	-0.129	-2.418	-3.418
H9	3.823	-0.621	4.888
H10	3.603	0.020	0.265
H11	3.363	2.974	1.769
H12	-2.543	2.987	1.303
H13	-0.052	3.402	-2.503
H14	-2.711	-2.661	-0.352
H15	-2.413	0.111	-5.525
H16	-3.805	-3.000	-4.873

## CCCCC[C@H]1CO1

0.1170 hartree higher:
atom	x (bohr)	y (bohr)	z (bohr)
C1	5.070	-3.115	3.944
C2	3.768	-0.571	2.561
C3	1.439	-1.413	0.969
C4	0.191	1.116	-0.565
C5	-2.235	0.001	-1.802
C6	-3.516	2.131	-3.207
C7	-6.046	2.323	-3.444
O8	-4.779	4.059	-1.333
H9	5.393	-4.336	2.441
H10	6.842	-2.234	4.777
H11	3.658	-3.923	5.294
H12	3.217	0.970	3.750
H13	5.321	0.189	1.123
H14	1.769	-2.936	-0.414
H15	0.033	-2.193	2.513
H16	-0.425	2.252	1.078
H17	1.708	1.650	-1.716
H18	-3.491	-0.685	-0.681
H19	-1.548	-1.152	-3.376
H20	-2.151	3.312	-4.590
H21	-7.308	0.881	-2.441
H22	-6.889	3.586	-5.146

Relaxed:
atom	x (bohr)	y (bohr)	z (bohr)
C1	4.947	-2.938	3.835
C2	3.765	-0.683	2.499
C3	1.384	-1.385	1.050
C4	0.193	0.846	-0.316
C5	-2.130	0.100	-1.843
C6	-3.314	2.320	-3.138
C7	-6.045	2.539	-3.483
O8	-4.777	3.963	-1.563
H9	5.453	-4.408	2.483
H10	6.653	-2.404	4.857
H11	3.630	-3.762	5.191
H12	3.316	0.788	3.875
H13	5.133	0.142	1.190
H14	1.836	-2.866	-0.322
H15	0.005	-2.206	2.353
H16	-0.340	2.299	1.051
H17	1.592	1.703	-1.576
H18	-3.537	-0.769	-0.608
H19	-1.608	-1.307	-3.266
H20	-2.113	3.334	-4.458
H21	-7.251	1.040	-2.783
H22	-6.794	3.653	-5.024